Reaction enthalpies from bond strengths, computed (gas phase, 298.15 K, bond dissociation enthalpies in kcal/mol, ±0.6 kcal/mol)

Oc1ccc(-c2ccccc2)nc1 + [H][H] (hydrogen) -> c1ccccc1 (benzene) + Oc1cccnc1 (3-hydroxypyridine); broken C-C in Oc1ccc(-c2ccccc2)nc1 114.5, H-H in [H][H] (hydrogen) 104.1; formed C-H in c1ccccc1 (benzene) 112.6, C-H in Oc1cccnc1 (3-hydroxypyridine) 108.5; ΔH 218.6 - 221.1 = -2.5 kcal/mol